## Reaction enthalpies from bond strengths, calculated (isolated molecules, 298.15 K, bond dissociation enthalpies in kJ/mol, from a machine-learned potential, ±2 kJ/mol)

COC(=O)CC(O)Cc1ccccc1 + Br → OC(Br)Cc1ccccc1 + COC(C)=O
Broken: C-C in COC(=O)CC(O)Cc1ccccc1 358, Br-H in Br 365
Formed: C-Br in OC(Br)Cc1ccccc1 292, C-H in COC(C)=O 412
ΔH = 723 - 704 = 19 kJ/mol

COCC(O)CBr + CCl → COCC(C)O + ClCBr
Broken: C-C in COCC(O)CBr 364, C-Cl in CCl 350
Formed: C-C in COCC(C)O 366, C-Cl in ClCBr 333
ΔH = 714 - 699 = 15 kJ/mol